Tautomers, calculated (gas phase, 298.15 K, from a machine-learned potential, ±0.7 kcal/mol)

tautomer A,tautomer B,ΔH (A to B) (kcal/mol),ΔG (A to B) (kcal/mol)
[O-][N+](O)=C(CCC(F)(F)F)Cc1ccccc1,O=[N+]([O-])C(CCC(F)(F)F)Cc1ccccc1,-10.7,-11.0